Computed bond strengths (gas phase, 298.15 K, from a machine-learned potential, ±0.02 eV):

C=NOC(=O)Cc1ccncc1:

| bond | radicals formed | bond dissociation enthalpy (eV) |
| --- | --- | --- |
| N-O | C=[N] + [O]C(=O)Cc1ccncc1 | 2.163 |
| C-O | C=N[O] + O=[C]Cc1ccncc1 | 3.114 |
| C-C | C=NO[C]=O + [CH2]c1ccncc1 | 3.415 |
| C-H | C=NOC(=O)[CH]c1ccncc1 + hydrogen atom ([H]) | 3.720 |
| C-C | [CH2]C(=O)ON=C + [c]1ccncc1 | 4.239 |
| C-H | [CH]=NOC(=O)Cc1ccncc1 + hydrogen atom ([H]) | 4.545 |
| C-H | C=NOC(=O)Cc1c[c]ncc1 + hydrogen atom ([H]) | 4.651 |
| C-H | C=NOC(=O)Cc1[c]cncc1 + hydrogen atom ([H]) | 4.925 |

CC#C[SiH2]COC(C)=O:

| bond | radicals formed | bond dissociation enthalpy (eV) |
| --- | --- | --- |
| C-Si | CC#C[SiH2] + [CH2]OC(C)=O | 3.553 |
| C-O | [CH2][SiH2]C#CC + CC([O])=O | 3.573 |
| C-H | [CH2]C#C[SiH2]COC(C)=O + hydrogen atom ([H]) | 3.938 |
| Si-H | CC#C[SiH]COC(C)=O + hydrogen atom ([H]) | 3.994 |
| C-O | CC#C[SiH2]C[O] + acetyl radical (C[C]=O) | 4.013 |
| C-H | CC#C[SiH2][CH]OC(C)=O + hydrogen atom ([H]) | 4.065 |
| C-C | CC#C[SiH2]CO[C]=O + methyl radical ([CH3]) | 4.089 |
| C-H | [CH2]C(=O)OC[SiH2]C#CC + hydrogen atom ([H]) | 4.272 |
| C-C | methyl radical ([CH3]) + [C]#C[SiH2]COC(C)=O | 5.445 |
| C-Si | [C]#CC + CC(=O)OC[SiH2] | 5.629 |

N#CCC1OC1CCO:

| bond | radicals formed | bond dissociation enthalpy (eV) |
| --- | --- | --- |
| C-C | [CH2]C1OC1CC#N + [CH2]O | 3.699 |
| C-C | [CH2]C#N + OCCC1[CH]O1 | 3.830 |
| C-H | N#C[CH]C1OC1CCO + hydrogen atom ([H]) | 3.976 |
| C-H | N#CCC1OC1C[CH]O + hydrogen atom ([H]) | 4.039 |
| C-O | [CH2]CC1OC1CC#N + hydroxyl radical ([OH]) | 4.117 |
| C-H | N#CCC1OC1[CH]CO + hydrogen atom ([H]) | 4.244 |
| C-C | N#CCC1[CH]O1 + [CH2]CO | 4.246 |
| C-H | N#CCC1O[C]1CCO + hydrogen atom ([H]) | 4.452 |
| C-H | N#CC[C]1OC1CCO + hydrogen atom ([H]) | 4.495 |
| O-H | N#CCC1OC1CC[O] + hydrogen atom ([H]) | 4.582 |
| C-C | [C]#N + [CH2]C1OC1CCO | 5.068 |